Computed positions (Å), a relaxed molecule. Atoms in no particular order

atom x y z
Cl1 2.474 -2.105 -0.872
H2 1.207 -0.433 0.802
H3 0.490 1.514 -0.668
H4 -0.475 -0.628 1.307
C5 -0.127 1.084 0.114
H6 -1.023 1.626 2.046
C7 0.803 -2.011 -1.315
C8 -0.087 -1.251 -0.687
H9 -0.607 3.060 0.975
H10 0.557 -2.636 -2.158
O11 -1.514 1.409 -0.011
H12 -1.100 -1.277 -1.070
C13 -0.766 1.993 1.060
C14 0.172 -0.345 0.474

SMILES: Cl/C=C\C[C@@H]1CO1